## Calculated tautomeric equilibria (gas phase, 298.15 K, ±2 kJ/mol)

{"tautomer_a": "C=CCNC(O)=C(C=C)C=[N+]([O-])O", "tautomer_b": "C=CCNC(=O)C(C=C)C[N+](=O)[O-]", "delta_h_a_to_b_kj_per_mol": -117, "delta_g_a_to_b_kj_per_mol": -121, "b_at_equilibrium": ">99"}
{"tautomer_a": "C=CCN=C(O)C(C=C)C[N+](=O)[O-]", "tautomer_b": "C=CCNC(=O)C(C=C)C[N+](=O)[O-]", "delta_h_a_to_b_kj_per_mol": -64, "delta_g_a_to_b_kj_per_mol": -68, "b_at_equilibrium": ">99"}
{"tautomer_a": "C=CCNC(=O)C(C=C)C=[N+]([O-])O", "tautomer_b": "C=CCNC(=O)C(C=C)C[N+](=O)[O-]", "delta_h_a_to_b_kj_per_mol": -46, "delta_g_a_to_b_kj_per_mol": -47, "b_at_equilibrium": ">99"}
{"tautomer_a": "C=CCN=C(O)C(C=C)C=[N+]([O-])O", "tautomer_b": "C=CCNC(=O)C(C=C)C[N+](=O)[O-]", "delta_h_a_to_b_kj_per_mol": -104, "delta_g_a_to_b_kj_per_mol": -107, "b_at_equilibrium": ">99"}
{"tautomer_a": "CC(C)C(C)CC(=N)O", "tautomer_b": "CC(C)C(C)CC(N)=O", "delta_h_a_to_b_kj_per_mol": -48, "delta_g_a_to_b_kj_per_mol": -50, "b_at_equilibrium": ">99"}
{"tautomer_a": "CC(C)C(C)C=C(N)O", "tautomer_b": "CC(C)C(C)CC(N)=O", "delta_h_a_to_b_kj_per_mol": -95, "delta_g_a_to_b_kj_per_mol": -97, "b_at_equilibrium": ">99"}